Conformers (computed, gas phase, atoms numbered as in the SMILES, hydrogens last, from a machine-learned potential, ±0.1 kcal/mol)

Cc1ccc(/C=C/C=C\C(F)(F)F)cc1

conformer: shape, energy above the lowest (kcal/mol)
1: C4-C5-C6-C7 179°; C6-C7-C8-C9 180°; C8-C9-C10-F11 139°, 0.00
2: C4-C5-C6-C7 -167°; C6-C7-C8-C9 38°; C8-C9-C10-F11 158°, 4.16

Cc1ccc(/C=C\C=C\C(F)(F)F)cc1

1: C4-C5-C6-C7 -142°; C6-C7-C8-C9 -176°; C8-C9-C10-F11 -4°, 0.00
2: C4-C5-C6-C7 -43°; C6-C7-C8-C9 -39°; C8-C9-C10-F11 -118°, 3.80